**Geometry (computed, isolated molecules, Å, at the energy minimum)**

**CS(=O)(=O)CC(=N)CO, C4H9NO3S**

18
C4H9NO3S
C 0.97 -0.53 0.18
N -0.10 -0.50 -1.95
H -1.13 -2.61 0.89
C 0.74 1.68 -1.14
C -1.52 -1.60 0.86
H 1.57 1.84 -1.84
C 0.49 0.18 -1.05
H 1.83 -0.04 0.64
H 0.40 2.14 0.70
O -0.84 0.83 1.47
O 0.28 -1.04 2.65
H 1.18 -1.58 -0.03
O 1.12 2.28 0.07
H -0.15 2.14 -1.57
H -0.40 0.10 -2.72
H -1.80 -1.31 -0.15
H -2.36 -1.49 1.54
S -0.28 -0.50 1.45

Rotational constants (GHz): 2.184, 1.151, 0.921

**CS(=O)(=O)CC(=N)c1ccccc1, C9H11NO2S**

24
C9H11NO2S
H 1.53 -2.73 3.15
O -2.06 2.63 -1.96
S -1.00 1.66 -1.86
H 0.07 2.17 -3.83
C -0.93 -1.23 0.57
C -1.24 -2.43 1.22
N 1.83 1.00 -0.21
H -0.09 2.69 0.03
C -0.35 -2.97 2.14
C 0.38 2.24 -2.79
H 2.48 0.25 0.02
O -1.26 0.30 -2.24
C 0.28 -0.59 0.83
H 1.24 1.61 -2.58
H 0.57 3.28 -2.52
C 1.16 -1.14 1.76
H -1.61 -0.83 -0.17
C 0.64 0.67 0.14
H 2.08 -0.62 1.99
H -1.36 1.50 0.40
C 0.85 -2.32 2.42
H -2.17 -2.93 1.00
C -0.45 1.68 -0.17
H -0.60 -3.89 2.65

Rotational constants (GHz): 1.657, 0.414, 0.360